Calculated forces (hartree/bohr, ±0.00018) and positions (bohr), distorted molecules. Atoms in the order of the SMILES, hydrogens last

**COCSSCC(=O)O**

Energy above the relaxed shape: 0.0526 hartree

atom Fx Fy Fz x y z
C1 -0.0003 0.0007 -0.0005 -3.598 -2.069 -0.418
O2 -0.0002 0.0004 0.0004 -2.984 -0.043 -2.070
C3 -0.0018 -0.0012 -0.0005 -1.215 -0.706 -3.899
S4 0.0007 -0.0199 -0.0161 1.974 -1.243 -2.701
S5 -0.0264 0.0100 0.0588 3.470 2.179 -2.645
C6 0.0174 0.0134 -0.0066 1.567 2.756 1.362
C7 0.0077 0.0051 -0.0199 2.449 0.823 3.241
O8 -0.0036 -0.0025 0.0018 1.205 -0.936 3.965
O9 0.0004 -0.0007 0.0009 4.828 1.260 4.027
H10 0.0003 -0.0001 0.0005 -1.973 -2.617 0.721
H11 0.0004 -0.0002 -0.0001 -5.093 -1.390 0.813
H12 -0.0001 -0.0002 -0.0002 -4.281 -3.693 -1.497
H13 -0.0009 0.0003 0.0009 -1.719 -2.479 -4.847
H14 0.0012 -0.0006 -0.0001 -1.130 0.833 -5.256
H15 0.0030 -0.0012 -0.0049 2.158 4.641 1.942
H16 0.0023 -0.0039 -0.0148 -0.471 2.651 1.172
H17 0.0000 0.0005 0.0004 5.250 -0.103 5.164

**C[C@@H](O)CP(C)(C)=O**

Energy above the relaxed shape: 0.4198 hartree

atom Fx Fy Fz x y z
C1 -0.0124 0.0298 -0.0029 -0.136 3.887 -3.812
C2 0.1077 0.1571 -0.1457 -0.112 2.459 -0.556
O3 0.0254 0.1824 -0.3830 -1.908 3.727 0.659
C4 -0.1296 -0.0549 -0.2085 -0.283 -0.040 -0.996
P5 -0.0388 -0.0372 0.2345 -0.099 -1.430 1.565
C6 -0.0141 -0.0263 0.0201 -1.776 -4.293 1.690
C7 -0.0380 0.2058 0.1669 2.942 -2.319 1.969
O8 0.0018 -0.0391 -0.0345 -0.740 0.397 3.764
H9 -0.0449 0.0347 0.0305 1.537 2.790 -5.018
H10 -0.0065 -0.0810 -0.0127 0.258 6.349 -3.479
H11 0.0642 -0.0057 0.0415 -2.279 3.829 -5.036
H12 -0.0388 0.0175 0.0394 2.118 2.811 -0.719
H13 -0.0334 -0.1695 0.4121 -1.992 3.159 1.969
H14 -0.0035 0.0338 0.0139 0.630 -1.210 -2.568
H15 0.0609 -0.0287 0.0276 -2.771 0.175 -1.851
H16 -0.0087 0.0129 -0.0251 -1.209 -5.217 3.562
H17 0.0375 -0.0140 -0.0136 -3.927 -3.889 1.819
H18 -0.0255 0.0082 0.0121 -0.931 -5.525 0.159
H19 0.0084 -0.0317 0.0589 3.482 -2.917 3.689
H20 0.1357 -0.1365 -0.2271 3.706 -2.985 0.694
H21 -0.0475 -0.0576 -0.0046 4.318 -0.133 2.059

**COc1ccc([C@@H](C#N)CCCl)cc1**

Energy above the relaxed shape: 0.0699 hartree

atom Fx Fy Fz x y z
C1 0.0022 -0.0102 0.0114 0.765 4.116 -7.050
O2 -0.0173 -0.0246 0.0394 2.343 2.383 -5.762
C3 0.1190 0.0989 -0.1863 1.135 0.935 -3.330
C4 0.0303 -0.0614 0.0573 2.923 -0.548 -2.522
C5 0.0105 -0.0155 0.0130 2.074 -1.870 -0.437
C6 -0.0014 0.0006 -0.0002 -0.373 -1.499 0.493
C7 -0.0008 0.0003 0.0000 -1.274 -2.849 2.847
C8 0.0003 -0.0012 -0.0002 -0.675 -5.552 2.743
N9 -0.0001 0.0009 0.0001 -0.145 -7.672 2.691
C10 0.0011 0.0000 -0.0001 -0.131 -1.723 5.274
C11 -0.0002 0.0003 0.0005 -0.702 1.059 5.588
Cl12 0.0000 -0.0001 -0.0001 -4.028 1.618 5.858
C13 -0.0218 -0.0030 0.0161 -1.935 0.214 -0.728
C14 -0.1190 0.0058 0.0593 -1.106 1.561 -2.838
H15 -0.0014 0.0028 -0.0010 0.184 5.657 -5.809
H16 -0.0023 0.0012 -0.0022 -0.906 3.177 -7.808
H17 0.0003 0.0008 -0.0011 1.889 4.864 -8.592
H18 -0.0058 0.0073 -0.0056 4.803 -0.834 -3.263
H19 -0.0008 -0.0015 0.0024 3.309 -3.230 0.461
H20 0.0003 0.0000 -0.0001 -3.326 -2.681 2.960
H21 -0.0006 0.0001 0.0001 1.922 -1.944 5.207
H22 -0.0001 -0.0001 -0.0003 -0.821 -2.772 6.907
H23 0.0000 0.0001 0.0001 -0.055 2.156 3.979
H24 0.0000 -0.0002 -0.0003 0.148 1.792 7.306
H25 -0.0007 -0.0014 0.0023 -3.832 0.527 -0.032
H26 0.0083 0.0000 -0.0046 -2.374 2.874 -3.744